Electron affinities of radicals, computed (isolated molecules, 298.15 K, from a machine-learned potential, ±1.9 kJ/mol)

radical: anion | electron affinity (kJ/mol)
COC(O)C[CH]C#N: COC(O)C[CH-]C#N | 180.8
COC([O])CC1CC1: COC([O-])CC1CC1 | 230.7
COC([O])CC(C)C: COC([O-])CC(C)C | 232.0
COC([O])CCc1ccccc1: COC([O-])CCc1ccccc1 | 239.3
COC([O])CF: COC([O-])CF | 259.0
COC([O])CCl: COC([O-])CCl | 273.8
COC([O])CCC#N: COC([O-])CCC#N | 283.6